Molecules relaxed and distorted, computed positions (Å). Atoms in the order of the SMILES, hydrogens last

## N[C@H]1CCC=C[C@@H]1C(F)F

Relaxed:
21
positions
N -0.670 2.146 -0.213
C 0.009 0.896 0.128
C -0.280 0.380 1.533
C 0.550 -0.858 1.850
C 0.501 -1.849 0.725
C 0.079 -1.544 -0.502
C -0.373 -0.166 -0.902
C 0.166 0.206 -2.266
F -0.281 -0.679 -3.201
F 1.526 0.133 -2.276
H -0.317 2.902 0.358
H -1.659 2.065 -0.003
H 1.084 1.078 0.039
H -1.345 0.134 1.598
H -0.085 1.171 2.258
H 0.196 -1.326 2.770
H 1.590 -0.573 2.036
H 0.832 -2.859 0.929
H 0.059 -2.305 -1.271
H -1.465 -0.157 -1.013
H -0.120 1.208 -2.575

79.2 kJ/mol higher:
21
positions
N -0.627 2.146 -0.152
C 0.025 0.880 0.180
C -0.283 0.392 1.548
C 0.517 -0.870 1.796
C 0.517 -1.882 0.699
C 0.096 -1.544 -0.574
C -0.360 -0.164 -0.916
C 0.214 0.165 -2.314
F -0.333 -0.684 -3.187
F 1.500 0.147 -2.226
H -0.320 2.953 0.361
H -1.698 2.104 0.010
H 1.101 1.094 0.028
H -1.304 0.159 1.667
H -0.109 1.146 2.280
H 0.251 -1.273 2.767
H 1.516 -0.608 2.007
H 0.810 -2.891 0.908
H 0.060 -2.375 -1.223
H -1.477 -0.155 -0.994
H -0.081 1.186 -2.626

## C=CNC(=O)NCC(=O)O

32.0 kJ/mol higher:
18
positions
C -1.903 -2.291 2.689
C -1.247 -1.242 2.310
N -0.846 -0.915 0.976
C -0.246 0.244 0.626
O -0.058 1.170 1.425
N 0.046 0.343 -0.711
C 0.819 1.441 -1.143
C 1.526 1.101 -2.442
O 1.451 0.028 -2.993
O 2.206 2.113 -2.960
H -2.176 -2.380 3.724
H -2.132 -3.070 2.008
H -1.033 -0.335 2.982
H -1.081 -1.618 0.236
H 0.123 -0.489 -1.254
H 1.602 1.728 -0.397
H 0.268 2.366 -1.295
H 2.613 1.841 -3.778

Relaxed:
18
positions
C -1.887 -2.286 2.685
C -1.269 -1.171 2.293
N -0.856 -0.927 0.988
C -0.255 0.258 0.628
O -0.032 1.158 1.414
N 0.052 0.347 -0.704
C 0.855 1.456 -1.144
C 1.515 1.092 -2.444
O 1.450 0.010 -2.969
O 2.198 2.125 -2.957
H -2.176 -2.401 3.716
H -2.113 -3.091 2.000
H -1.034 -0.361 2.965
H -1.083 -1.599 0.277
H 0.148 -0.489 -1.258
H 1.627 1.707 -0.414
H 0.261 2.358 -1.293
H 2.601 1.813 -3.777

## F[C@H](COC(F)(F)F)c1ccc(Cl)cc1

Relaxed:
22
positions
F -1.878 -0.905 -0.974
C -1.063 -0.573 0.093
C -1.239 0.897 0.382
O -2.582 1.083 0.843
C -2.928 2.356 1.068
F -2.839 3.115 -0.028
F -2.156 2.937 1.997
F -4.176 2.379 1.492
C 0.372 -0.876 -0.236
C 1.251 -1.261 0.772
C 2.592 -1.493 0.492
C 3.042 -1.344 -0.813
Cl 4.708 -1.639 -1.173
C 2.179 -0.969 -1.834
C 0.842 -0.732 -1.539
H -1.397 -1.157 0.952
H -0.535 1.209 1.154
H -1.070 1.473 -0.527
H 0.890 -1.388 1.784
H 3.277 -1.796 1.268
H 2.552 -0.866 -2.841
H 0.159 -0.451 -2.328

675.6 kJ/mol higher:
22
positions
F -1.956 -0.938 -0.875
C -1.126 -0.598 0.142
C -1.243 0.912 0.549
O -2.663 1.039 0.821
C -2.772 2.206 1.130
F -2.928 2.996 0.041
F -2.255 2.906 1.922
F -4.196 2.407 1.478
C 0.285 -1.013 -0.219
C 1.196 -1.159 0.825
C 2.429 -1.669 0.554
C 3.094 -1.419 -0.759
Cl 4.677 -1.765 -0.995
C 2.024 -1.007 -1.867
C 0.871 -0.629 -1.513
H -1.268 -1.058 0.966
H -0.591 1.034 1.232
H -0.953 1.323 -0.544
H 0.722 -1.313 1.774
H 3.208 -1.681 1.117
H 2.363 -0.905 -2.891
H 0.145 -0.510 -2.368

## OCCc1cccc(/C=C/B(O)O)c1

100.7 kJ/mol higher:
27
positions
O 3.472 -2.027 1.218
C 3.535 -0.613 1.216
C 2.423 0.021 2.048
C 1.064 -0.317 1.504
C 0.347 -1.406 1.993
C -0.891 -1.740 1.443
C -1.424 -0.995 0.405
C -0.722 0.102 -0.107
C -1.233 0.936 -1.201
C -2.398 0.803 -1.858
B -2.841 1.733 -3.036
O -3.843 1.379 -3.889
O -2.270 2.942 -3.294
C 0.517 0.421 0.453
H 2.624 -2.283 0.843
H 3.497 -0.224 0.193
H 4.505 -0.358 1.638
H 2.566 1.103 2.054
H 2.511 -0.335 3.075
H 0.754 -1.989 2.809
H -1.606 -2.840 1.951
H -2.386 -1.265 -0.005
H -0.557 1.739 -1.491
H -3.049 -0.017 -1.568
H -4.203 0.513 -3.700
H -1.617 3.193 -2.643
H 1.064 1.272 0.064

Relaxed:
27
positions
O 3.472 -2.027 1.218
C 3.535 -0.613 1.216
C 2.423 0.021 2.048
C 1.064 -0.317 1.504
C 0.347 -1.406 1.993
C -0.891 -1.740 1.443
C -1.424 -0.995 0.405
C -0.722 0.102 -0.107
C -1.233 0.936 -1.201
C -2.398 0.803 -1.858
B -2.841 1.733 -3.036
O -3.843 1.379 -3.889
O -2.270 2.942 -3.294
C 0.517 0.421 0.453
H 2.624 -2.283 0.843
H 3.497 -0.224 0.193
H 4.505 -0.358 1.638
H 2.566 1.103 2.054
H 2.511 -0.335 3.075
H 0.754 -1.989 2.809
H -1.441 -2.586 1.833
H -2.386 -1.265 -0.005
H -0.557 1.739 -1.491
H -3.049 -0.017 -1.568
H -4.203 0.513 -3.700
H -1.617 3.193 -2.643
H 1.064 1.272 0.064

## CC(=O)OBCc1ccc([N+](=O)[O-])cc1

418.9 kJ/mol higher:
25
positions
C 0.859 1.995 3.046
C 1.988 1.367 2.456
O 3.019 1.249 2.899
O 1.665 0.846 1.134
B 2.383 0.443 0.263
C 1.973 -0.384 -0.952
C 0.474 -0.716 -1.145
C -0.091 -1.774 -0.450
C -1.575 -1.821 -0.514
C -2.269 -0.964 -1.143
N -3.724 -1.119 -1.116
O -4.120 -2.189 -0.627
O -4.396 -0.327 -1.601
C -1.680 0.082 -1.687
C -0.401 0.273 -1.707
H -0.111 1.479 2.990
H 1.108 2.571 3.856
H 0.644 2.901 2.290
H 3.737 0.613 0.250
H 2.269 0.168 -2.077
H 2.499 -1.432 -1.113
H 0.430 -2.545 -0.070
H -1.995 -2.789 0.026
H -2.467 0.824 -2.190
H 0.028 1.157 -2.172

Relaxed:
25
positions
C 0.834 2.136 2.905
C 1.955 1.343 2.318
O 3.037 1.176 2.793
O 1.564 0.759 1.126
B 2.472 0.366 0.182
C 1.935 -0.418 -1.068
C 0.453 -0.632 -1.115
C -0.128 -1.746 -0.507
C -1.503 -1.930 -0.507
C -2.297 -0.978 -1.126
N -3.751 -1.161 -1.133
O -4.201 -2.162 -0.594
O -4.429 -0.300 -1.675
C -1.759 0.142 -1.741
C -0.381 0.304 -1.729
H -0.022 1.483 3.058
H 1.147 2.577 3.844
H 0.530 2.911 2.203
H 3.620 0.639 0.308
H 2.280 0.108 -1.963
H 2.465 -1.376 -1.086
H 0.504 -2.482 -0.027
H -1.963 -2.788 -0.043
H -2.413 0.857 -2.215
H 0.053 1.171 -2.208

## C=C/C=C(\C(=O)OC)C(=O)C(=O)OC

Relaxed:
24
positions
C 0.753 -2.333 3.874
C 0.380 -2.026 2.623
C 0.542 -0.681 2.117
C 0.209 -0.224 0.892
C -0.409 -1.082 -0.150
O -0.244 -2.266 -0.293
O -1.232 -0.348 -0.920
C -1.805 -1.060 -2.024
C 0.455 1.212 0.595
O 0.599 2.057 1.448
C 0.687 1.572 -0.871
O 1.365 0.885 -1.592
O 0.125 2.725 -1.202
C 0.378 3.137 -2.552
H 1.188 -1.587 4.526
H 0.632 -3.331 4.267
H -0.039 -2.774 1.968
H 0.962 0.050 2.799
H -1.017 -1.408 -2.686
H -2.447 -0.345 -2.528
H -2.379 -1.909 -1.667
H 0.010 2.387 -3.247
H -0.157 4.072 -2.672
H 1.445 3.278 -2.706

49.7 kJ/mol higher:
24
positions
C 0.748 -2.349 3.896
C 0.409 -2.047 2.630
C 0.524 -0.695 2.144
C 0.202 -0.261 0.908
C -0.409 -1.099 -0.140
O -0.243 -2.259 -0.285
O -1.227 -0.326 -0.928
C -1.801 -1.006 -2.008
C 0.418 1.191 0.564
O 0.628 2.040 1.447
C 0.699 1.580 -0.828
O 1.371 0.904 -1.608
O 0.143 2.752 -1.206
C 0.409 3.126 -2.544
H 1.181 -1.586 4.536
H 0.616 -3.317 4.288
H -0.026 -2.799 1.982
H 0.953 0.027 2.821
H -0.985 -1.404 -2.719
H -2.449 -0.369 -2.504
H -2.409 -1.934 -1.652
H 0.003 2.409 -3.235
H -0.171 4.076 -2.647
H 1.455 3.262 -2.671

## C=COCC#N

Relaxed:
11
positions
C 0.192 -1.454 -0.537
C 0.961 -0.830 0.351
O 0.722 0.364 0.966
C -0.503 0.984 0.665
C -0.535 1.547 -0.697
N -0.578 2.001 -1.758
H -0.738 -1.060 -0.917
H 0.530 -2.402 -0.922
H 1.902 -1.232 0.690
H -0.618 1.795 1.377
H -1.335 0.286 0.779

18.8 kJ/mol higher:
11
positions
C 0.194 -1.462 -0.564
C 0.922 -0.794 0.357
O 0.710 0.347 0.944
C -0.478 0.987 0.680
C -0.516 1.551 -0.670
N -0.530 1.970 -1.756
H -0.752 -1.079 -0.904
H 0.530 -2.417 -0.918
H 1.910 -1.239 0.666
H -0.627 1.803 1.365
H -1.343 0.298 0.775